**Isomers, calculated (isolated molecules, 298.15 K)**

C17H18F2N4O (±0.3 kcal/mol):

| isomer | enthalpy above the lowest of these (kcal/mol) |
| --- | --- |
| C[C@H](c1ccnnc1/C=C/c1cnccn1)[C@@H]1CO[C@H](C(F)F)C1 | 0.0 |
| C[C@H](c1ccnnc1/C=C/c1cnccn1)[C@H]1CO[C@@H](C(F)F)C1 | 0.0 |
| C[C@H](c1ccnnc1/C=C/c1cnccn1)[C@H]1CO[C@H](C(F)F)C1 | 0.5 |
| C[C@H](c1ccnnc1/C=C/c1cnccn1)[C@@H]1CO[C@@H](C(F)F)C1 | 0.6 |

C12H19BrNOP (±0.3 kcal/mol):

| isomer | enthalpy above the lowest of these (kcal/mol) |
| --- | --- |
| C#C[C@]1(Br)O[C@@H]2CC[C@H](N)C[C@@H]2[C@H]1P(C)C | 0.0 |
| C#C[C@]1(Br)O[C@H]2CC[C@H](N)C[C@@H]2[C@H]1P(C)C | 1.8 |
| C#C[C@]1(Br)O[C@H]2CC[C@H](N)C[C@H]2[C@@H]1P(C)C | 2.1 |
| C#C[C@]1(Br)O[C@H]2CC[C@H](N)C[C@H]2[C@H]1P(C)C | 2.7 |

C11H10ClF (±0.6 kcal/mol):

| isomer | enthalpy above the lowest of these (kcal/mol) |
| --- | --- |
| C=C(/C=C/c1ccc(Cl)cc1)CF | 0.0 |
| F/C(=C\c1ccc(Cl)cc1)C1CC1 | 7.0 |
| Fc1ccc(/C=C/[C@H]2C[C@@H]2Cl)cc1 | 9.9 |
| Fc1ccc([C@H]2C=C(CCl)C2)cc1 | 10.4 |
| F[C@H]1C[C@H]1/C=C/c1ccc(Cl)cc1 | 11.2 |
| F/C=C(\c1ccc(Cl)cc1)C1CC1 | 11.3 |
| C#CCC[C@H](F)c1ccc(Cl)cc1 | 15.6 |
| Fc1ccc([C@H]2[C@@H]3[C@@H](CCl)[C@H]23)cc1 | 28.9 |

C6H6N2O3 (±0.5 kcal/mol):

| isomer | enthalpy above the lowest of these (kcal/mol) |
| --- | --- |
| N#C[C@H]1C[C@H](C(N)=O)OC1=O | 0.0 |
| C#CN1C[C@H]([N+](=O)[O-])CC1=O | 111.7 |
| C#C[C@H]1CC(=O)N([N+](=O)[O-])C1 | 124.1 |

C4H7N3O3 (±0.5 kcal/mol):

| isomer | enthalpy above the lowest of these (kcal/mol) |
| --- | --- |
| NC(=O)C[C@H](N=O)C(N)=O | 0.0 |
| N#CCC[C@](N)(O)[N+](=O)[O-] | 33.6 |
| CO[C@H](NO)c1ncon1 | 53.0 |
| CO[C@](N)(C#N)C[N+](=O)[O-] | 57.2 |

C16H24NO2P (±0.3 kcal/mol):

| isomer | enthalpy above the lowest of these (kcal/mol) |
| --- | --- |
| C=Cc1c(O)cncc1CO[C@H]1CCC[C@@H](P(C)C)C1 | 0.0 |
| C=Cc1c(O)cncc1CO[C@H]1CCC[C@H](P(C)C)C1 | 2.3 |